Calculated positions (Å) and forces (eV/Å, ±0.009), a distorted molecule. Atoms in the order of the SMILES, hydrogens last

# CC(=O)Cc1cc(N)on1

Energy above the relaxed shape: 0.853 eV

C1: at (0.420, -1.080, -2.503); force (1.757, 3.755, 1.251)
C2: at (-0.465, -1.474, -1.391); force (-0.537, -2.016, 0.373)
O3: at (-0.456, -2.643, -1.005); force (-0.245, 1.301, 0.065)
C4: at (-1.399, -0.425, -0.763); force (-0.645, -1.048, -1.088)
C5: at (-0.607, 0.457, 0.098); force (-0.561, -2.184, 2.186)
C6: at (-0.026, 0.012, 1.363); force (0.100, -2.606, -0.963)
C7: at (0.592, 1.134, 1.740); force (0.350, 0.252, 3.062)
N8: at (1.357, 1.437, 2.872); force (-0.127, -0.453, -0.368)
O9: at (0.271, 2.149, 0.963); force (1.309, 1.701, 0.299)
N10: at (-0.451, 1.715, -0.109); force (-0.478, 0.329, -0.902)
H11: at (0.891, 0.002, -2.143); force (-0.740, -2.638, -0.876)
H12: at (-0.142, -0.748, -3.356); force (-0.291, -0.286, -0.599)
H13: at (1.221, -1.792, -2.705); force (-0.392, 0.134, -0.050)
H14: at (-1.830, 0.192, -1.545); force (-0.084, 0.020, -0.298)
H15: at (-2.243, -0.989, -0.278); force (1.064, 0.718, -0.053)
H16: at (0.065, -1.059, 1.813); force (-0.307, 2.387, -1.110)
H17: at (1.352, 2.411, 3.112); force (0.008, 0.077, 0.091)
H18: at (1.299, 0.808, 3.683); force (-0.180, 0.558, -1.018)